# Bond strengths (calculated, isolated molecules, 298.15 K, some bonds left out, machine-learned potential, ±2 kJ/mol)

## NCC1C(=O)NC(=O)C1c1ccco1

bond	radicals formed	bond dissociation enthalpy (kJ/mol)
C-N	[NH2] (amino radical) + [CH2]C1C(=O)NC(=O)C1c1ccco1	371
C-C	[CH2]N + O=C1[CH]C(c2ccco2)C(=O)N1	339
C-C	NCC1[CH]C(=O)NC1=O + [c]1ccco1	449
N-H	[NH]CC1C(=O)NC(=O)C1c1ccco1 + [H] (hydrogen atom)	422
C-H	N[CH]C1C(=O)NC(=O)C1c1ccco1 + [H] (hydrogen atom)	387
C-H	NC[C]1C(=O)NC(=O)C1c1ccco1 + [H] (hydrogen atom)	394
C-H	NCC1[C](c2ccco2)C(=O)NC1=O + [H] (hydrogen atom)	328
C-H	NCC1C(=O)NC(=O)C1c1[c]cco1 + [H] (hydrogen atom)	503
C-H	NCC1C(=O)NC(=O)C1c1c[c]co1 + [H] (hydrogen atom)	502
C-H	NCC1C(=O)NC(=O)C1c1cc[c]o1 + [H] (hydrogen atom)	502

## COCC(C)SC

bond	radicals formed	bond dissociation enthalpy (kJ/mol)
C-O	[CH3] (methyl radical) + CSC(C)C[O]	349
C-O	C[O] (methoxy radical) + [CH2]C(C)SC	355
C-C	[CH2]OC + C[CH]SC	332
C-C	COC[CH]SC + [CH3] (methyl radical)	346
C-S	C[CH]COC + C[S]	304
C-S	COCC(C)[S] + [CH3] (methyl radical)	308
C-H	[CH2]OCC(C)SC + [H] (hydrogen atom)	403
C-H	CO[CH]C(C)SC + [H] (hydrogen atom)	392
C-H	COC[C](C)SC + [H] (hydrogen atom)	386
C-H	[CH2]C(COC)SC + [H] (hydrogen atom)	425
C-H	[CH2]SC(C)COC + [H] (hydrogen atom)	390

## CC(=O)CC1CCO1

bond	radicals formed	bond dissociation enthalpy (kJ/mol)
C-C	[CH3] (methyl radical) + O=[C]CC1CCO1	355
C-C	C[C]=O (acetyl radical) + [CH2]C1CCO1	350
C-C	[CH2]C(C)=O + [CH]1CCO1	346
C-H	[CH2]C(=O)CC1CCO1 + [H] (hydrogen atom)	402
C-H	CC(=O)[CH]C1CCO1 + [H] (hydrogen atom)	390
C-H	CC(=O)C[C]1CCO1 + [H] (hydrogen atom)	391
C-H	CC(=O)CC1[CH]CO1 + [H] (hydrogen atom)	428
C-H	CC(=O)CC1C[CH]O1 + [H] (hydrogen atom)	399

## NC(=O)CNC(=O)c1cccc(F)c1

bond	radicals formed	bond dissociation enthalpy (kJ/mol)
C-N	[NH2] (amino radical) + O=[C]CNC(=O)c1cccc(F)c1	424
C-C	N[C]=O + [CH2]NC(=O)c1cccc(F)c1	343
C-N	[CH2]C(N)=O + [NH]C(=O)c1cccc(F)c1	388
C-N	[NH]CC(N)=O + O=[C]c1cccc(F)c1	401
C-C	NC(=O)CN[C]=O + Fc1c[c]ccc1	426
C-F	NC(=O)CNC(=O)c1c[c]ccc1 + [F] (fluorine atom)	528
N-H	[NH]C(=O)CNC(=O)c1cccc(F)c1 + [H] (hydrogen atom)	475
C-H	NC(=O)[CH]NC(=O)c1cccc(F)c1 + [H] (hydrogen atom)	354
N-H	NC(=O)C[N]C(=O)c1cccc(F)c1 + [H] (hydrogen atom)	448
C-H	NC(=O)CNC(=O)c1[c]ccc(F)c1 + [H] (hydrogen atom)	468
C-H	NC(=O)CNC(=O)c1c[c]cc(F)c1 + [H] (hydrogen atom)	474
C-H	NC(=O)CNC(=O)c1cc[c]c(F)c1 + [H] (hydrogen atom)	484
C-H	NC(=O)CNC(=O)c1[c]c(F)ccc1 + [H] (hydrogen atom)	476

## NCCC=CC=O

bond	radicals formed	bond dissociation enthalpy (kJ/mol)
C-N	[NH2] (amino radical) + [CH2]CC=CC=O	361
C-C	[CH2]N + [CH2]C=CC=O	276
C-C	[CH2]CN + [CH]=CC=O	433
C-C	[CH]=CCCN + [CH]=O (formyl radical)	410
N-H	[NH]CCC=CC=O + [H] (hydrogen atom)	420
C-H	N[CH]CC=CC=O + [H] (hydrogen atom)	383
C-H	NC[CH]C=CC=O + [H] (hydrogen atom)	353
C-H	NCC[C]=CC=O + [H] (hydrogen atom)	454
C-H	NCCC=[C]C=O + [H] (hydrogen atom)	471
C-H	NCCC=C[C]=O + [H] (hydrogen atom)	377

## O=C(F)Cc1ccncc1

bond	radicals formed	bond dissociation enthalpy (kJ/mol)
C-F	O=[C]Cc1ccncc1 + [F] (fluorine atom)	505
C-C	O=[C]F + [CH2]c1ccncc1	348
C-C	[CH2]C(=O)F + [c]1ccncc1	405
C-H	O=C(F)[CH]c1ccncc1 + [H] (hydrogen atom)	357
C-H	O=C(F)Cc1[c]cncc1 + [H] (hydrogen atom)	475
C-H	O=C(F)Cc1c[c]ncc1 + [H] (hydrogen atom)	450